Conformers, computed (isolated molecules, atoms numbered as in the SMILES, hydrogens last, from a machine-learned potential, ±0.1 kcal/mol)

OB(O)c1cccc(S[C@@H]2CCC[C@@H]3CCC[C@@H]3S2)c1:

conformer: shape | ΔE (kcal/mol)
1: H21-O1-B2-O3 1°; O1-B2-O3-H22 -177°; O1-B2-C4-C5 12°; C7-C8-S9-C10 88°; C8-S9-C10-C11 -165° | 0.00
2: H21-O1-B2-O3 1°; O1-B2-O3-H22 0°; O1-B2-C4-C5 -179°; C7-C8-S9-C10 117°; C8-S9-C10-C11 -55° | 2.74
3: H21-O1-B2-O3 -175°; O1-B2-O3-H22 -174°; O1-B2-C4-C5 29°; C7-C8-S9-C10 -103°; C8-S9-C10-C11 -166° | 3.02
4: H21-O1-B2-O3 -175°; O1-B2-O3-H22 -174°; O1-B2-C4-C5 -151°; C7-C8-S9-C10 89°; C8-S9-C10-C11 64° | 3.88
5: H21-O1-B2-O3 174°; O1-B2-O3-H22 175°; O1-B2-C4-C5 -28°; C7-C8-S9-C10 77°; C8-S9-C10-C11 -173° | 3.95

OB(O)c1cccc2ncncc12:

1: H14-O1-B2-O3 175°; O1-B2-O3-H15 -1°; O1-B2-C4-C5 -27° | 0.00
2: H14-O1-B2-O3 0°; O1-B2-O3-H15 0°; O1-B2-C4-C5 177° | 1.89

OB(O)c1ccccc1OC(F)(F)F:

1: H15-O1-B2-O3 0°; O1-B2-O3-H16 180°; O1-B2-C4-C5 -12°; C8-C9-O10-C11 76°; C9-O10-C11-F12 52° | 0.00
2: H15-O1-B2-O3 0°; O1-B2-O3-H16 180°; O1-B2-C4-C5 2°; C8-C9-O10-C11 -13°; C9-O10-C11-F12 68° | 0.13
3: H15-O1-B2-O3 177°; O1-B2-O3-H16 -176°; O1-B2-C4-C5 -162°; C8-C9-O10-C11 -4°; C9-O10-C11-F12 62° | 4.25
4: H15-O1-B2-O3 -177°; O1-B2-O3-H16 -176°; O1-B2-C4-C5 -133°; C8-C9-O10-C11 75°; C9-O10-C11-F12 177° | 4.59

OB(O)c1ccnnc1B(O)O:

1: H13-O1-B2-O3 0°; O1-B2-O3-H14 -180°; O1-B2-C4-C5 0°; N8-C9-B10-O11 180°; C9-B10-O11-H17 180°; hydrogen bond O3-H···O11 1.73 Å; hydrogen bond O12-H···N8 2.06 Å | 0.00
2: H13-O1-B2-O3 5°; O1-B2-O3-H14 -6°; O1-B2-C4-C5 -88°; N8-C9-B10-O11 0°; C9-B10-O11-H17 0°; hydrogen bond O11-H···N8 2.21 Å | 8.55

OB(O)c1ccsc1/C=C\[C@@]12CCCCS[C@@H]1CNC2:

1: H21-O1-B2-O3 0°; O1-B2-O3-H22 -177°; O1-B2-C4-C5 5°; S7-C8-C9-C10 71°; C9-C10-C11-C12 39° | 0.00
2: H21-O1-B2-O3 -1°; O1-B2-O3-H22 177°; O1-B2-C4-C5 164°; S7-C8-C9-C10 69°; C9-C10-C11-C12 39° | 3.68
3: H21-O1-B2-O3 0°; O1-B2-O3-H22 0°; O1-B2-C4-C5 179°; S7-C8-C9-C10 60°; C9-C10-C11-C12 42° | 5.53
4: H21-O1-B2-O3 0°; O1-B2-O3-H22 0°; O1-B2-C4-C5 -179°; S7-C8-C9-C10 -71°; C9-C10-C11-C12 92° | 5.74
5: H21-O1-B2-O3 0°; O1-B2-O3-H22 -1°; O1-B2-C4-C5 -4°; S7-C8-C9-C10 62°; C9-C10-C11-C12 155° | 8.65

OB(O)c1ccsc1/C=C\[C@@]12CCCCS[C@H]1CNC2:

1: H21-O1-B2-O3 -2°; O1-B2-O3-H22 167°; O1-B2-C4-C5 -40°; S7-C8-C9-C10 -75°; C9-C10-C11-C12 91°; hydrogen bond O3-H···N19 1.84 Å | 0.00
2: H21-O1-B2-O3 0°; O1-B2-O3-H22 -178°; O1-B2-C4-C5 4°; S7-C8-C9-C10 67°; C9-C10-C11-C12 44° | 3.54
3: H21-O1-B2-O3 -180°; O1-B2-O3-H22 5°; O1-B2-C4-C5 17°; S7-C8-C9-C10 -94°; C9-C10-C11-C12 108° | 6.87